**Vibrations, calculated (isolated molecules, harmonic)**

**OOCc1ccc(C(F)(F)F)cc1, C8H7F3O2**

Vibrational wavenumbers, cm⁻¹: 4, 16, 56, 115, 157, 202, 234, 253, 313, 361, 395, 409, 423, 484, 534, 585, 602, 645, 656, 748, 776, 829, 855, 859, 870, 976, 994, 1006, 1038, 1051, 1090, 1130, 1180, 1205, 1208, 1240, 1271, 1337, 1349, 1358, 1372, 1386, 1449, 1483, 1560, 1632, 1670, 3052, 3111, 3185, 3189, 3212, 3213, 3767
Zero-point energy: 3.849 eV
Entropy at 298.15 K (vibrations below 60 cm^-1 counted as 60): 453.0 J/(mol K)
Rotational constants (GHz): 2.060, 0.361, 0.350

**CC(C)(C)N(C(=O)O)C1CCC1, C9H17NO2**

Vibrational wavenumbers, cm⁻¹: 29, 52, 108, 128, 180, 232, 241, 249, 273, 306, 340, 377, 394, 399, 406, 437, 472, 528, 544, 577, 670, 738, 793, 799, 820, 879, 916, 931, 939, 946, 966, 968, 1007, 1025, 1060, 1062, 1066, 1152, 1203, 1212, 1223, 1243, 1258, 1264, 1264, 1265, 1282, 1295, 1313, 1398, 1399, 1404, 1430, 1480, 1484, 1487, 1495, 1503, 1505, 1508, 1522, 1524, 1538, 1772, 3036, 3038, 3043, 3072, 3079, 3084, 3106, 3109, 3118, 3124, 3131, 3161, 3163, 3164, 3166, 3188, 3801
Zero-point energy: 6.996 eV
Entropy at 298.15 K (vibrations below 60 cm^-1 counted as 60): 457.2 J/(mol K)
Rotational constants (GHz): 1.340, 0.769, 0.600

**FC(F)(F)O[C@@H]1CCC=C1c1ccco1, C10H9F3O2**

Vibrational wavenumbers, cm⁻¹: 39, 52, 56, 95, 108, 131, 186, 233, 269, 294, 393, 422, 457, 499, 554, 604, 618, 632, 673, 700, 725, 750, 812, 825, 840, 870, 882, 895, 900, 926, 957, 968, 1015, 1029, 1049, 1064, 1088, 1108, 1171, 1186, 1189, 1234, 1251, 1263, 1287, 1290, 1320, 1338, 1344, 1377, 1411, 1442, 1480, 1501, 1529, 1603, 1701, 3042, 3070, 3091, 3098, 3140, 3213, 3262, 3272, 3294
Zero-point energy: 4.843 eV
Entropy at 298.15 K (vibrations below 60 cm^-1 counted as 60): 474.0 J/(mol K)
Rotational constants (GHz): 0.896, 0.443, 0.323

**C=C(C)/C=N/C(=O)CS(C)(=O)=O, C7H11NO3S**

Vibrational wavenumbers, cm⁻¹: 33, 44, 57, 110, 134, 149, 161, 189, 200, 229, 264, 306, 362, 385, 424, 458, 478, 502, 558, 626, 682, 726, 744, 818, 863, 906, 932, 948, 985, 988, 996, 1003, 1050, 1072, 1096, 1186, 1227, 1283, 1351, 1358, 1379, 1389, 1425, 1444, 1458, 1459, 1468, 1482, 1500, 1674, 1694, 1752, 3049, 3063, 3089, 3093, 3116, 3142, 3150, 3162, 3171, 3182, 3243
Zero-point energy: 4.864 eV
Entropy at 298.15 K (vibrations below 60 cm^-1 counted as 60): 484.0 J/(mol K)
Rotational constants (GHz): 1.618, 0.430, 0.401

**C#CCC(=O)C(=O)C1CCC1, C9H10O2**

Vibrational wavenumbers, cm⁻¹: 30, 48, 60, 91, 124, 161, 226, 285, 304, 311, 392, 401, 501, 610, 658, 660, 678, 722, 777, 791, 851, 903, 929, 943, 948, 967, 1005, 1036, 1074, 1132, 1203, 1208, 1216, 1234, 1250, 1264, 1280, 1282, 1361, 1401, 1437, 1487, 1493, 1519, 1757, 1778, 2190, 3054, 3064, 3073, 3079, 3088, 3092, 3127, 3140, 3148, 3465
Zero-point energy: 4.545 eV
Entropy at 298.15 K (vibrations below 60 cm^-1 counted as 60): 444.9 J/(mol K)
Rotational constants (GHz): 3.096, 0.544, 0.487

**C=CO[C@@H](/C=C/c1ccc(N)cc1)S(C)(=O)=O, C12H15NO3S**

Vibrational wavenumbers, cm⁻¹: 23, 35, 39, 52, 62, 86, 120, 156, 173, 190, 205, 222, 238, 280, 294, 318, 357, 367, 383, 415, 440, 444, 495, 512, 531, 558, 602, 652, 667, 687, 698, 730, 810, 813, 828, 849, 858, 868, 884, 935, 954, 956, 972, 973, 980, 1008, 1030, 1041, 1090, 1145, 1148, 1173, 1199, 1206, 1235, 1255, 1304, 1315, 1325, 1341, 1346, 1354, 1361, 1367, 1372, 1436, 1453, 1465, 1471, 1559, 1627, 1655, 1673, 1700, 1703, 3013, 3065, 3169, 3172, 3172, 3172, 3176, 3183, 3186, 3189, 3195, 3202, 3280, 3572, 3676
Zero-point energy: 6.911 eV
Entropy at 298.15 K (vibrations below 60 cm^-1 counted as 60): 568.4 J/(mol K)
Rotational constants (GHz): 0.876, 0.182, 0.159